Conformers of C/N=C(/CCCO)Cc1ccccc1 (computed, isolated molecules, atoms numbered as in the SMILES, hydrogens last, machine-learned potential, ±0.1 kcal/mol)

conformer,shape,energy above the lowest (kcal/mol)
1,N2-C3-C4-C5 0°; C3-C4-C5-C6 -82°; C4-C5-C6-O7 55°; C5-C6-O7-H24 25°; N2-C3-C8-C9 73°; hydrogen bond O7-H···N2 1.98 Å,0.00
2,N2-C3-C4-C5 2°; C3-C4-C5-C6 81°; C4-C5-C6-O7 -58°; C5-C6-O7-H24 -21°; N2-C3-C8-C9 -87°; hydrogen bond O7-H···N2 1.97 Å,0.04
3,N2-C3-C4-C5 -17°; C3-C4-C5-C6 73°; C4-C5-C6-O7 -84°; C5-C6-O7-H24 38°; N2-C3-C8-C9 97°; hydrogen bond O7-H···N2 1.85 Å,0.13
4,N2-C3-C4-C5 -89°; C3-C4-C5-C6 81°; C4-C5-C6-O7 -67°; C5-C6-O7-H24 59°; N2-C3-C8-C9 -106°; hydrogen bond O7-H···N2 1.99 Å,0.96
5,N2-C3-C4-C5 -39°; C3-C4-C5-C6 -66°; C4-C5-C6-O7 -62°; C5-C6-O7-H24 89°; N2-C3-C8-C9 112°,1.49